Computed reaction thermochemistry (gas phase, 298.15 K, from a machine-learned potential, ±0.8 kcal/mol)

reaction,reaction enthalpy (kcal/mol),ΔG (kcal/mol)
CN(C)COC(=O)c1cc(S)cc(Cl)c1 + hydrogen chloride (Cl) → CN(C)COC(=O)c1cccc(S)c1 + chlorine (ClCl),28.6,28.4
CN(C)CO + O=C(O)c1cccc(S)c1 → CN(C)COC(=O)c1cccc(S)c1 + water (O),-4.7,-2.8